**Bond dissociation enthalpies of CS(=O)(=O)c1cc(F)cc(Cl)n1 (computed, gas phase, 298.15 K, ±2 kJ/mol)**

bond: radicals formed; bond dissociation enthalpy (kJ/mol)
- C-S: methyl radical, [CH3] + O=[S](=O)c1cc(F)cc(Cl)n1; 309.7
- C-S: C[S](=O)=O + Fc1c[c]nc(Cl)c1; 318.3
- C-Cl: CS(=O)(=O)c1cc(F)c[c]n1 + chlorine atom, [Cl]; 389.3
- C-H: [CH2]S(=O)(=O)c1cc(F)cc(Cl)n1 + hydrogen atom, [H]; 438.8
- C-H: CS(=O)(=O)c1cc(F)[c]c(Cl)n1 + hydrogen atom, [H]; 492.7
- C-H: CS(=O)(=O)c1[c]c(F)cc(Cl)n1 + hydrogen atom, [H]; 499.1
- C-F: CS(=O)(=O)c1c[c]cc(Cl)n1 + fluorine atom, [F]; 525.7